Computed proton affinities (gas phase, 298.15 K, machine-learned potential, ±2 kJ/mol)

C=CC(SC=CC(=O)OC)C(C)(C)C:

ion formed: atom | proton affinity (kJ/mol)
- C=CC(SC=CC(=[OH+])OC)C(C)(C)C: O | 891.6
- C=CC([SH+]C=CC(=O)OC)C(C)(C)C: S | 867.5

CCc1ccc(N(C(=O)OC)S(=O)(=O)c2nn[nH]n2)[nH]1:

- CCc1ccc(N(C(=[OH+])OC)S(=O)(=O)c2nn[nH]n2)[nH]1: O | 870.4
- CCc1ccc(N(C(=O)OC)S(=O)(=O)c2n[nH]n[nH+]2)[nH]1: N | 864.2
- CCc1ccc(N(C(=O)OC)S(=O)(=O)c2nn[nH][nH+]2)[nH]1: N | 794.9
- CCc1ccc(N(C(=O)[OH+]C)S(=O)(=O)c2nn[nH]n2)[nH]1: O | 787.3
- CCc1ccc(N(C(=O)OC)S(=O)(=O)c2n[nH][nH+]n2)[nH]1: N | 766.0

CCc1ccc2nc(CN)[nH]c2c1:

- CCc1ccc2[nH+]c(CN)[nH]c2c1: N | 989.1
- CCc1ccc2nc(C[NH3+])[nH]c2c1: N | 934.5

COCC(=O)C=CCF:

- COCC(=[OH+])C=CCF: O | 874.9
- C[OH+]CC(=O)C=CCF: O | 849.9